**Effects of one substituent (calculated, isolated molecules, 298.15 K, machine-learned potential, ±1.9 kJ/mol)**

Bond dissociation enthalpy

substituent	molecule	product	bond dissociation enthalpy (kJ/mol)
dimethylphosphino	CP(C)c1ccc(Br)[nH]1	CP(C)c1c[c]c(Br)[nH]1 + [H]	502
amino	Nc1ccc(Br)[nH]1	Nc1c[c]c(Br)[nH]1 + [H]	503
aminomethyl	NCc1ccc(Br)[nH]1	NCc1c[c]c(Br)[nH]1 + [H]	504
cyclopropyl	Brc1ccc(C2CC2)[nH]1	Brc1[c]cc(C2CC2)[nH]1 + [H]	504
benzyl	Brc1ccc(Cc2ccccc2)[nH]1	Brc1[c]cc(Cc2ccccc2)[nH]1 + [H]	504
ethyl	CCc1ccc(Br)[nH]1	CCc1c[c]c(Br)[nH]1 + [H]	504
mercapto	Sc1ccc(Br)[nH]1	Sc1c[c]c(Br)[nH]1 + [H]	504
4-methylphenyl	Cc1ccc(-c2ccc(Br)[nH]2)cc1	Cc1ccc(-c2c[c]c(Br)[nH]2)cc1 + [H]	504
bromo	Brc1ccc(Br)[nH]1	Brc1[c]cc(Br)[nH]1 + [H]	504
H	Brc1ccc[nH]1	Brc1[c]cc[nH]1 + [H]	504
acetyl	CC(=O)c1ccc(Br)[nH]1	CC(=O)c1c[c]c(Br)[nH]1 + [H]	505
isopropenyl	C=C(C)c1ccc(Br)[nH]1	C=C(C)c1c[c]c(Br)[nH]1 + [H]	505
acetoxy	CC(=O)Oc1ccc(Br)[nH]1	CC(=O)Oc1c[c]c(Br)[nH]1 + [H]	505
methoxycarbonyl	COC(=O)c1ccc(Br)[nH]1	COC(=O)c1c[c]c(Br)[nH]1 + [H]	505
formyl	O=Cc1ccc(Br)[nH]1	O=Cc1c[c]c(Br)[nH]1 + [H]	505
4-(trifluoromethyl)phenyl	FC(F)(F)c1ccc(-c2ccc(Br)[nH]2)cc1	FC(F)(F)c1ccc(-c2c[c]c(Br)[nH]2)cc1 + [H]	506
trifluoromethyl	FC(F)(F)c1ccc(Br)[nH]1	FC(F)(F)c1c[c]c(Br)[nH]1 + [H]	507
nitro	O=[N+]([O-])c1ccc(Br)[nH]1	O=[N+]([O-])c1c[c]c(Br)[nH]1 + [H]	507
cyano	N#Cc1ccc(Br)[nH]1	N#Cc1c[c]c(Br)[nH]1 + [H]	508

substituent	molecule	product	bond dissociation enthalpy (kJ/mol)
amino	NCOC(=O)NCS	[NH]C(=O)OCN + [CH2]S	374
dimethylamino	CN(C)COC(=O)NCS	CN(C)COC([NH])=O + [CH2]S	376
methylthio	CSCOC(=O)NCS	CSCOC([NH])=O + [CH2]S	377
tert-butyl	CC(C)(C)COC(=O)NCS	CC(C)(C)COC([NH])=O + [CH2]S	379
ethyl	CCCOC(=O)NCS	CCCOC([NH])=O + [CH2]S	379
isopropyl	CC(C)COC(=O)NCS	CC(C)COC([NH])=O + [CH2]S	380
methyl	CCOC(=O)NCS	CCOC([NH])=O + [CH2]S	380
H	COC(=O)NCS	COC([NH])=O + [CH2]S	380
aminomethyl	NCCOC(=O)NCS	[NH]C(=O)OCCN + [CH2]S	380
carbamoyl	NC(=O)COC(=O)NCS	[NH]C(=O)OCC(N)=O + [CH2]S	380
vinyl	C=CCOC(=O)NCS	C=CCOC([NH])=O + [CH2]S	380
phenyl	O=C(NCS)OCc1ccccc1	[NH]C(=O)OCc1ccccc1 + [CH2]S	381
acetyl	CC(=O)COC(=O)NCS	CC(=O)COC([NH])=O + [CH2]S	381
cyclopropyl	O=C(NCS)OCC1CC1	[NH]C(=O)OCC1CC1 + [CH2]S	381
formyl	O=CCOC(=O)NCS	[NH]C(=O)OCC=O + [CH2]S	381
methoxycarbonyl	COC(=O)COC(=O)NCS	COC(=O)COC([NH])=O + [CH2]S	381
ethynyl	C#CCOC(=O)NCS	C#CCOC([NH])=O + [CH2]S	381
carboxy	O=C(O)COC(=O)NCS	[NH]C(=O)OCC(=O)O + [CH2]S	382
benzyl	O=C(NCS)OCCc1ccccc1	[NH]C(=O)OCCc1ccccc1 + [CH2]S	382
mercapto	O=C(NCS)OCS	[NH]C(=O)OCS + [CH2]S	382
hydroxymethyl	O=C(NCS)OCCO	[NH]C(=O)OCCO + [CH2]S	383
acetamido	CC(=O)NCOC(=O)NCS	CC(=O)NCOC([NH])=O + [CH2]S	384
methoxy	COCOC(=O)NCS	COCOC([NH])=O + [CH2]S	384
hydroxy	O=C(NCS)OCO	[NH]C(=O)OCO + [CH2]S	384
chloro	O=C(NCS)OCCl	[NH]C(=O)OCCl + [CH2]S	384
cyano	N#CCOC(=O)NCS	N#CCOC([NH])=O + [CH2]S	384
fluoro	O=C(NCS)OCF	[NH]C(=O)OCF + [CH2]S	384
trifluoromethyl	O=C(NCS)OCC(F)(F)F	[NH]C(=O)OCC(F)(F)F + [CH2]S	384
methylsulfonyl	CS(=O)(=O)COC(=O)NCS	CS(=O)(=O)COC([NH])=O + [CH2]S	385
acetoxy	CC(=O)OCOC(=O)NCS	CC(=O)OCOC([NH])=O + [CH2]S	385
bromo	O=C(NCS)OCBr	[NH]C(=O)OCBr + [CH2]S	386
nitro	O=C(NCS)OC[N+](=O)[O-]	[NH]C(=O)OC[N+](=O)[O-] + [CH2]S	387

Proton affinity

substituent	molecule	product	proton affinity (kJ/mol)
cyano	N#CCNS(=O)(=O)CC#N	N#CCNS(=O)(=[OH+])CC#N	731
nitro	N#CCS(=O)(=O)NC[N+](=O)[O-]	N#CCS(=O)(=[OH+])NC[N+](=O)[O-]	734
fluoro	N#CCS(=O)(=O)NCF	N#CCS(=O)(=[OH+])NCF	735
chloro	N#CCS(=O)(=O)NCCl	N#CCS(=O)(=[OH+])NCCl	740
bromo	N#CCS(=O)(=O)NCBr	N#CCS(=O)(=[OH+])NCBr	741
trifluoromethyl	N#CCS(=O)(=O)NCC(F)(F)F	N#CCS(=O)(=[OH+])NCC(F)(F)F	741
H	CNS(=O)(=O)CC#N	CNS(=O)(=[OH+])CC#N	760
ethynyl	C#CCNS(=O)(=O)CC#N	C#CCNS(=O)(=[OH+])CC#N	760
methylsulfonyl	CS(=O)(=O)CNS(=O)(=O)CC#N	CS(=O)(=O)CNS(=O)(=[OH+])CC#N	762
methyl	CCNS(=O)(=O)CC#N	CCNS(=O)(=[OH+])CC#N	764
mercapto	N#CCS(=O)(=O)NCS	N#CCS(=O)(=[OH+])NCS	765
methylthio	CSCNS(=O)(=O)CC#N	CSCNS(=O)(=[OH+])CC#N	769
hydroxy	N#CCS(=O)(=O)NCO	N#CCS(=O)(=[OH+])NCO	771
ethyl	CCCNS(=O)(=O)CC#N	CCCNS(=O)(=[OH+])CC#N	773
isopropyl	CC(C)CNS(=O)(=O)CC#N	CC(C)CNS(=O)(=[OH+])CC#N	775
tert-butyl	CC(C)(C)CNS(=O)(=O)CC#N	CC(C)(C)CNS(=O)(=[OH+])CC#N	776
vinyl	C=CCNS(=O)(=O)CC#N	C=CCNS(=O)(=[OH+])CC#N	777
cyclopropyl	N#CCS(=O)(=O)NCC1CC1	N#CCS(=O)(=[OH+])NCC1CC1	779
carboxy	N#CCS(=O)(=O)NCC(=O)O	N#CCS(=O)(=[OH+])NCC(=O)O	783
formyl	N#CCS(=O)(=O)NCC=O	N#CCS(=O)(=[OH+])NCC=O	784
acetoxy	CC(=O)OCNS(=O)(=O)CC#N	CC(=O)OCNS(=O)(=[OH+])CC#N	784
phenyl	N#CCS(=O)(=O)NCc1ccccc1	N#CCS(=O)(=[OH+])NCc1ccccc1	786
benzyl	N#CCS(=O)(=O)NCCc1ccccc1	N#CCS(=O)(=[OH+])NCCc1ccccc1	808
hydroxymethyl	N#CCS(=O)(=O)NCCO	N#CCS(=O)(=[OH+])NCCO	830